A distorted molecule: computed positions (Å), relaxed positions (Å), forces (eV/Å, ±0.009) and work on the way back, half of force times distance (eV); atoms in the order of the SMILES, hydrogens last

C=C[C@H](C=O)OC(=O)CC#N

atom x y z x0 y0 z0 Fx Fy Fz work
C1 -2.316 1.879 -0.949 -2.316 1.879 -0.949 -0.043 0.028 -0.013 0.000
C2 -1.610 1.191 -0.057 -1.610 1.191 -0.057 0.121 -0.056 -0.021 0.000
C3 -0.832 -0.035 -0.409 -0.832 -0.035 -0.409 -0.042 0.779 -0.514 0.000
C4 -1.567 -1.275 0.087 -1.567 -1.275 0.087 -6.616 11.056 -13.156 0.000
O5 -1.196 -1.915 0.840 -1.143 -2.001 0.944 7.038 -12.065 14.194 1.443
O6 0.439 0.051 0.228 0.439 0.051 0.228 0.048 -0.128 0.045 0.000
C7 1.331 -0.866 -0.172 1.331 -0.866 -0.172 -0.028 0.147 0.106 0.000
O8 1.169 -1.630 -1.081 1.169 -1.630 -1.081 -0.016 -0.098 -0.072 0.000
C9 2.568 -0.843 0.701 2.568 -0.843 0.701 0.022 -0.032 -0.010 0.000
C10 2.992 0.498 1.090 2.992 0.498 1.090 0.009 0.048 0.013 0.000
N11 3.346 1.556 1.391 3.346 1.556 1.391 -0.007 -0.033 -0.006 0.000
H12 -2.906 2.735 -0.657 -2.906 2.735 -0.657 -0.012 -0.006 0.002 0.000
H13 -2.317 1.606 -1.996 -2.317 1.606 -1.996 0.005 0.008 0.001 0.000
H14 -1.601 1.469 0.990 -1.601 1.469 0.990 -0.013 0.018 -0.008 0.000
H15 -0.712 -0.126 -1.490 -0.712 -0.126 -1.490 0.018 0.029 -0.018 0.000
H16 -2.545 -1.440 -0.395 -2.545 -1.440 -0.395 -0.483 0.291 -0.541 0.000
H17 2.334 -1.416 1.600 2.334 -1.416 1.600 0.013 0.005 -0.004 0.000
H18 3.370 -1.352 0.172 3.370 -1.352 0.172 -0.015 0.009 0.003 0.000

Sum of the work: 1.443 eV. Energy above the relaxed shape: 1.227 eV